**Vibrations, computed (gas phase, harmonic)**

C[P@](CN)c1c(Br)ccc(/C=C/F)c1Cl, C10H11BrClFNP:

Vibrational wavenumbers, cm⁻¹: 24, 34, 56, 68, 81, 100, 133, 144, 154, 196, 199, 229, 250, 252, 268, 290, 336, 345, 363, 374, 440, 493, 525, 557, 591, 676, 710, 717, 747, 770, 819, 831, 852, 872, 900, 908, 922, 940, 977, 1081, 1098, 1106, 1138, 1162, 1175, 1244, 1259, 1287, 1313, 1323, 1338, 1373, 1382, 1453, 1467, 1474, 1479, 1581, 1610, 1663, 1711, 3042, 3044, 3110, 3124, 3150, 3194, 3203, 3214, 3218, 3492, 3576
Zero-point energy: 5.159 eV
Entropy at 298.15 K (vibrations below 60 cm^-1 counted as 60): 560.6 J/(mol K)
Rotational constants (GHz): 0.497, 0.244, 0.185

C[P@](CN)c1ccccc1, C8H12NP:

Vibrational wavenumbers, cm⁻¹: 27, 79, 129, 193, 210, 221, 238, 276, 317, 380, 404, 424, 505, 626, 653, 700, 709, 724, 753, 805, 859, 866, 905, 931, 953, 990, 1007, 1015, 1048, 1076, 1099, 1123, 1131, 1174, 1206, 1285, 1303, 1316, 1355, 1362, 1464, 1468, 1483, 1488, 1520, 1618, 1636, 1652, 2989, 3039, 3070, 3125, 3138, 3163, 3180, 3190, 3200, 3207, 3494, 3580
Zero-point energy: 5.026 eV
Entropy at 298.15 K (vibrations below 60 cm^-1 counted as 60): 420.3 J/(mol K)
Rotational constants (GHz): 2.031, 0.769, 0.738

C[P@](CN)c1nc(Cl)nc(C(F)F)n1, C6H8ClF2N4P:

Vibrational wavenumbers, cm⁻¹: 27, 33, 68, 100, 123, 139, 158, 164, 169, 195, 217, 242, 280, 314, 330, 382, 423, 461, 468, 578, 650, 663, 710, 724, 746, 795, 844, 854, 881, 920, 952, 965, 998, 1082, 1120, 1136, 1155, 1158, 1288, 1304, 1312, 1325, 1364, 1371, 1390, 1442, 1464, 1472, 1483, 1558, 1583, 1655, 3022, 3046, 3080, 3134, 3138, 3154, 3507, 3591
Zero-point energy: 4.148 eV
Entropy at 298.15 K (vibrations below 60 cm^-1 counted as 60): 511.8 J/(mol K)
Rotational constants (GHz): 0.539, 0.469, 0.280

C[P@](CN)c1nc2nc(C#C[C@H]3CC[C@H](C(=O)O)CO3)ccc2[nH]1, C16H19N4O3P:

Vibrational wavenumbers, cm⁻¹: 0, 18, 19, 32, 45, 60, 70, 105, 114, 126, 154, 166, 176, 179, 205, 220, 246, 248, 257, 286, 316, 325, 365, 367, 380, 410, 420, 442, 457, 472, 491, 523, 532, 554, 585, 598, 640, 654, 663, 680, 695, 732, 743, 745, 754, 807, 822, 832, 840, 847, 862, 903, 920, 923, 946, 952, 959, 960, 978, 998, 1012, 1062, 1072, 1084, 1118, 1130, 1133, 1137, 1146, 1180, 1183, 1204, 1227, 1252, 1272, 1280, 1291, 1299, 1320, 1326, 1331, 1338, 1351, 1366, 1372, 1376, 1390, 1403, 1412, 1435, 1436, 1466, 1470, 1481, 1483, 1497, 1497, 1509, 1518, 1613, 1653, 1654, 1810, 2307, 2972, 3004, 3014, 3028, 3044, 3051, 3061, 3077, 3102, 3108, 3126, 3136, 3148, 3198, 3216, 3489, 3514, 3575, 3768
Zero-point energy: 9.320 eV
Entropy at 298.15 K (vibrations below 60 cm^-1 counted as 60): 669.7 J/(mol K)
Rotational constants (GHz): 0.966, 0.051, 0.050